Relaxed molecules: calculated positions (Å); atoms in the order of the SMILES, hydrogens last

**O=C=C(CCl)C(=O)O**

Bonds of each atom but hydrogen, with their lengths:
O1: C2 1.150
C2: O1 1.150, C3 1.329
C3: C2 1.329, C4 1.489, C6 1.460
C4: C3 1.489, Cl5 1.797, H9 1.084, H10 1.085
Cl5: C4 1.797
C6: C3 1.460, O7 1.202, O8 1.351
O7: C6 1.202
O8: C6 1.351, H11 0.965

Double bonds: O1=C2, C2=C3, C6=O7

Positions:
O1 -1.162 2.482 -0.230
C2 -0.672 1.454 -0.070
C3 -0.109 0.269 0.144
C4 -0.378 -0.498 1.391
Cl5 -1.835 -1.541 1.257
C6 0.731 -0.308 -0.901
O7 1.300 -1.363 -0.806
O8 0.811 0.487 -1.991
H9 -0.540 0.145 2.248
H10 0.460 -1.163 1.572
H11 1.393 0.036 -2.615

**C=C(C)COC(=O)/C=C/C(N)=O**

Bonds of each atom but hydrogen, with their lengths:
C1: C2 1.333, H13 1.082, H14 1.082
C2: C1 1.333, C3 1.497, C4 1.494
C3: C2 1.497, H15 1.091, H16 1.090, H17 1.088
C4: C2 1.494, O5 1.443, H18 1.091, H19 1.088
O5: C4 1.443, C6 1.340
C6: O5 1.340, O7 1.206, C8 1.481
O7: C6 1.206
C8: C6 1.481, C9 1.332, H20 1.080
C9: C8 1.332, C10 1.490, H21 1.085
C10: C9 1.490, N11 1.359, O12 1.216
N11: C10 1.359, H22 1.001, H23 1.003
O12: C10 1.216

Double bonds: C1=C2, C6=O7, C8=C9, C10=O12

Positions:
C1 -3.605 -1.552 1.175
C2 -2.640 -0.656 1.382
C3 -2.907 0.770 1.753
C4 -1.205 -1.062 1.285
O5 -0.583 -0.236 0.278
C6 0.730 -0.449 0.113
O7 1.367 -1.254 0.746
C8 1.276 0.431 -0.946
C9 2.564 0.359 -1.277
C10 3.118 1.233 -2.349
N11 4.443 1.050 -2.589
O12 2.443 2.039 -2.960
H13 -4.649 -1.286 1.279
H14 -3.375 -2.573 0.902
H15 -2.462 1.004 2.721
H16 -2.463 1.446 1.023
H17 -3.976 0.966 1.806
H18 -0.678 -0.903 2.227
H19 -1.096 -2.107 1.002
H20 0.615 1.124 -1.446
H21 3.209 -0.347 -0.765
H22 4.989 0.396 -2.064
H23 4.884 1.611 -3.294

**O=C(O)[C@@H]1CC[C@H](c2ccncc2)C1**

Bonds of each atom but hydrogen, with their lengths:
O1: C2 1.205
C2: O1 1.205, O3 1.348, C4 1.507
O3: C2 1.348, H15 0.965
C4: C2 1.507, C5 1.544, C14 1.538, H16 1.088
C5: C4 1.544, C6 1.523, H17 1.091, H18 1.090
C6: C5 1.523, C7 1.537, H19 1.091, H20 1.089
C7: C6 1.537, C8 1.502, C14 1.550, H21 1.093
C8: C7 1.502, C9 1.390, C13 1.396
C9: C8 1.390, C10 1.391, H22 1.082
C10: C9 1.391, N11 1.333, H23 1.082
N11: C10 1.333, C12 1.339
C12: N11 1.339, C13 1.387, H24 1.083
C13: C8 1.396, C12 1.387, H25 1.083
C14: C4 1.538, C7 1.550, H26 1.088, H27 1.088

Double bond: O1=C2
Aromatic bonds: C8:C9, C8:C13, C9:C10, C10:N11, N11:C12, C12:C13

Positions:
O1 -1.715 -1.809 1.148
C2 -1.387 -1.208 2.140
O3 -2.096 -1.273 3.285
C4 -0.212 -0.273 2.265
C5 -0.715 1.168 2.034
C6 -0.680 1.305 0.518
C7 0.660 0.655 0.138
C8 0.739 0.236 -1.302
C9 1.637 0.826 -2.184
C10 1.660 0.419 -3.514
N11 0.859 -0.521 -4.016
C12 -0.003 -1.086 -3.162
C13 -0.102 -0.751 -1.820
C14 0.824 -0.506 1.152
H15 -2.848 -1.850 3.106
H16 0.197 -0.392 3.266
H17 -0.009 1.863 2.491
H18 -1.695 1.351 2.475
H19 -1.500 0.741 0.071
H20 -0.753 2.336 0.174
H21 1.449 1.389 0.318
H22 2.318 1.595 -1.844
H23 2.357 0.871 -4.208
H24 -0.648 -1.849 -3.579
H25 -0.819 -1.256 -1.185
H26 1.832 -0.515 1.562
H27 0.655 -1.468 0.672